Computed conformers (gas phase, atoms numbered as in the SMILES, hydrogens last, ±0.004 eV):

**C[C@@H](CCN)O[C@H]1CC[C@H](S(N)(=O)=O)N1C(F)(F)F**

| conformer | shape | energy above the lowest (eV) |
| --- | --- | --- |
| 1 | C1-C2-C3-C4 -103°; C2-C3-C4-N5 -67°; C3-C4-N5-H28 -179°; C1-C2-O6-C7 166°; C2-O6-C7-C8 167°; hydrogen bond N12-H···N5 2.22 Å | 0.000 |
| 2 | C1-C2-C3-C4 180°; C2-C3-C4-N5 57°; C3-C4-N5-H28 -179°; C1-C2-O6-C7 138°; C2-O6-C7-C8 140° | 0.035 |
| 3 | C1-C2-C3-C4 -171°; C2-C3-C4-N5 66°; C3-C4-N5-H28 60°; C1-C2-O6-C7 143°; C2-O6-C7-C8 133° | 0.146 |
| 4 | C1-C2-C3-C4 59°; C2-C3-C4-N5 171°; C3-C4-N5-H28 65°; C1-C2-O6-C7 161°; C2-O6-C7-C8 152° | 0.225 |

**OB(O)BCc1ccc(C(F)(F)F)cc1**

| conformer | shape | energy above the lowest (eV) |
| --- | --- | --- |
| 1 | H16-O1-B2-O3 -180°; O1-B2-O3-H17 0°; O1-B2-B4-C5 -173°; B2-B4-C5-C6 90°; B4-C5-C6-C7 88° | 0.000 |
| 2 | H16-O1-B2-O3 -172°; O1-B2-O3-H17 3°; O1-B2-B4-C5 -42°; B2-B4-C5-C6 11°; B4-C5-C6-C7 87° | 0.037 |
| 3 | H16-O1-B2-O3 -178°; O1-B2-O3-H17 1°; O1-B2-B4-C5 165°; B2-B4-C5-C6 -161°; B4-C5-C6-C7 -58° | 0.085 |
| 4 | H16-O1-B2-O3 -178°; O1-B2-O3-H17 -179°; O1-B2-B4-C5 108°; B2-B4-C5-C6 87°; B4-C5-C6-C7 79° | 0.099 |

**CS[C@@H](O)CCc1[nH]nnc1N(C)[C@@H]1CC[C@@H](O)[C@](Cl)(CN)C1**

| conformer | shape | energy above the lowest (eV) |
| --- | --- | --- |
| 1 | C1-S2-C3-O4 -65°; S2-C3-O4-H28 -49°; S2-C3-C5-C6 171°; C3-C5-C6-C7 174°; C5-C6-C7-N8 72°; N12 on C14 equatorial; O18 on C17 equatorial; Cl20 on C19 axial; C21 on C19 equatorial | 0.000 |
| 2 | C1-S2-C3-O4 -66°; S2-C3-O4-H28 -47°; S2-C3-C5-C6 177°; C3-C5-C6-C7 -55°; C5-C6-C7-N8 108°; N12 on C14 equatorial; O18 on C17 equatorial; Cl20 on C19 axial; C21 on C19 equatorial; hydrogen bond N22-H···O18 2.19 Å | 0.050 |
| 3 | C1-S2-C3-O4 72°; S2-C3-O4-H28 -57°; S2-C3-C5-C6 -64°; C3-C5-C6-C7 -94°; C5-C6-C7-N8 61°; N12 on C14 equatorial; O18 on C17 equatorial; Cl20 on C19 axial; C21 on C19 equatorial; hydrogen bond N8-H···O4 2.07 Å | 0.210 |
| 4 | C1-S2-C3-O4 169°; S2-C3-O4-H28 -57°; S2-C3-C5-C6 -65°; C3-C5-C6-C7 158°; C5-C6-C7-N8 116° | 0.275 |
| 5 | C1-S2-C3-O4 -62°; S2-C3-O4-H28 -62°; S2-C3-C5-C6 171°; C3-C5-C6-C7 -68°; C5-C6-C7-N8 -92° | 0.303 |

**C1C[C@@H]2[C@@H](N1)N[C@H]1CC[C@H]21**

| conformer | shape | energy above the lowest (eV) |
| --- | --- | --- |
| 1 | differs in other angles | 0.000 |
| 2 | differs in other angles | 0.067 |
| 3 | differs in other angles | 0.135 |

**C=C[C@@](C)(c1cc(Br)ncn1)c1cn[nH]n1**

| conformer | shape | energy above the lowest (eV) |
| --- | --- | --- |
| 1 | C1-C2-C3-C4 -126°; C2-C3-C5-C6 98°; C2-C3-C12-C13 -16° | 0.000 |
| 2 | C1-C2-C3-C4 119°; C2-C3-C5-C6 38°; C2-C3-C12-C13 105° | 0.002 |
| 3 | C1-C2-C3-C4 121°; C2-C3-C5-C6 15°; C2-C3-C12-C13 -87° | 0.004 |
| 4 | C1-C2-C3-C4 -3°; C2-C3-C5-C6 75°; C2-C3-C12-C13 18° | 0.019 |
| 5 | C1-C2-C3-C4 116°; C2-C3-C5-C6 129°; C2-C3-C12-C13 113° | 0.019 |

**C=CCCOC(=O)/C=C/C(C)(C)C**

| conformer | shape | energy above the lowest (eV) |
| --- | --- | --- |
| 1 | C1-C2-C3-C4 -114°; C2-C3-C4-O5 179°; C3-C4-O5-C6 82°; C4-O5-C6-O7 1°; O5-C6-C8-C9 179° | 0.000 |
| 2 | C1-C2-C3-C4 -120°; C2-C3-C4-O5 60°; C3-C4-O5-C6 80°; C4-O5-C6-O7 2°; O5-C6-C8-C9 -179° | 0.005 |
| 3 | C1-C2-C3-C4 117°; C2-C3-C4-O5 -64°; C3-C4-O5-C6 100°; C4-O5-C6-O7 4°; O5-C6-C8-C9 -178° | 0.007 |
| 4 | C1-C2-C3-C4 120°; C2-C3-C4-O5 65°; C3-C4-O5-C6 -179°; C4-O5-C6-O7 1°; O5-C6-C8-C9 179° | 0.008 |
| 5 | C1-C2-C3-C4 120°; C2-C3-C4-O5 62°; C3-C4-O5-C6 83°; C4-O5-C6-O7 0°; O5-C6-C8-C9 179° | 0.010 |